**Conformers (computed, isolated molecules, atoms numbered as in the SMILES, hydrogens last, ±0.004 eV)**

N#C[C@]12CC[C@H](CO)CC[C@H]1CCN2

| conformer | shape | energy above the lowest (eV) |
| --- | --- | --- |
| 1 | C5-C6-C7-O8 173°; C6-C7-O8-H22 177° | 0.000 |
| 2 | C5-C6-C7-O8 175°; C6-C7-O8-H22 -69° | 0.010 |
| 3 | C5-C6-C7-O8 -66°; C6-C7-O8-H22 71° | 0.018 |
| 4 | C5-C6-C7-O8 173°; C6-C7-O8-H22 180° | 0.083 |

N#C[C@]12CC[C@H](CO)CC[C@@H]1CCN2

| conformer | shape | energy above the lowest (eV) |
| --- | --- | --- |
| 1 | C5-C6-C7-O8 60°; C6-C7-O8-H22 -178° | 0.000 |
| 2 | C5-C6-C7-O8 176°; C6-C7-O8-H22 -68° | 0.014 |
| 3 | C5-C6-C7-O8 -63°; C6-C7-O8-H22 -180° | 0.047 |
| 4 | C5-C6-C7-O8 180°; C6-C7-O8-H22 -67° | 0.068 |
| 5 | C5-C6-C7-O8 174°; C6-C7-O8-H22 174° | 0.095 |

N#C[C@]12CC[C@@H](CO)CC[C@H]1CCN2

| conformer | shape | energy above the lowest (eV) |
| --- | --- | --- |
| 1 | C5-C6-C7-O8 -171°; C6-C7-O8-H22 69° | 0.000 |
| 2 | C5-C6-C7-O8 65°; C6-C7-O8-H22 -178° | 0.006 |
| 3 | C5-C6-C7-O8 67°; C6-C7-O8-H22 -78° | 0.025 |
| 4 | C5-C6-C7-O8 -170°; C6-C7-O8-H22 -177° | 0.027 |
| 5 | C5-C6-C7-O8 -58°; C6-C7-O8-H22 -179° | 0.039 |

N#C[C@]12CC[C@@H](CO)CC[C@@H]1CCN2

| conformer | shape | energy above the lowest (eV) |
| --- | --- | --- |
| 1 | C5-C6-C7-O8 -170°; C6-C7-O8-H22 66° | 0.000 |
| 2 | C5-C6-C7-O8 69°; C6-C7-O8-H22 -178° | 0.016 |
| 3 | C5-C6-C7-O8 -60°; C6-C7-O8-H22 -66° | 0.026 |
| 4 | C5-C6-C7-O8 60°; C6-C7-O8-H22 -179° | 0.058 |
| 5 | C5-C6-C7-O8 -170°; C6-C7-O8-H22 66° | 0.082 |

N#C[C@]12CC[C@H](NC(=O)Nc3nnsn3)C[C@H](F)[C@H]1[C@H](F)N2

| conformer | shape | energy above the lowest (eV) |
| --- | --- | --- |
| 1 | C5-C6-N7-C8 155°; C6-N7-C8-O9 -4°; N7-C8-N10-C11 -2°; C8-N10-C11-N12 -179°; hydrogen bond N7-H···N15 2.00 Å | 0.000 |
| 2 | C5-C6-N7-C8 154°; C6-N7-C8-O9 -3°; N7-C8-N10-C11 -2°; C8-N10-C11-N12 180°; hydrogen bond N7-H···N15 2.00 Å | 0.038 |
| 3 | C5-C6-N7-C8 -64°; C6-N7-C8-O9 -1°; N7-C8-N10-C11 -2°; C8-N10-C11-N12 -179°; hydrogen bond N7-H···N15 1.99 Å | 0.075 |
| 4 | C5-C6-N7-C8 -66°; C6-N7-C8-O9 -2°; N7-C8-N10-C11 0°; C8-N10-C11-N12 -1°; hydrogen bond N7-H···N12 1.96 Å | 0.161 |
| 5 | C5-C6-N7-C8 155°; C6-N7-C8-O9 -6°; N7-C8-N10-C11 -2°; C8-N10-C11-N12 -2°; hydrogen bond N7-H···N12 1.98 Å | 0.181 |

N#C[C@]12CC[C@H](NC(=O)Nc3nnsn3)C[C@@H](F)[C@H]1[C@H](F)N2

| conformer | shape | energy above the lowest (eV) |
| --- | --- | --- |
| 1 | C5-C6-N7-C8 77°; C6-N7-C8-O9 2°; N7-C8-N10-C11 -1°; C8-N10-C11-N12 2°; hydrogen bond N7-H···N12 1.97 Å | 0.000 |
| 2 | C5-C6-N7-C8 -65°; C6-N7-C8-O9 -2°; N7-C8-N10-C11 -4°; C8-N10-C11-N12 4°; hydrogen bond N7-H···N12 1.96 Å | 0.034 |
| 3 | C5-C6-N7-C8 159°; C6-N7-C8-O9 -2°; N7-C8-N10-C11 -3°; C8-N10-C11-N12 -178°; hydrogen bond N7-H···N15 2.00 Å | 0.134 |
| 4 | C5-C6-N7-C8 -74°; C6-N7-C8-O9 0°; N7-C8-N10-C11 -1°; C8-N10-C11-N12 -179°; hydrogen bond N7-H···N15 1.98 Å | 0.186 |